**Geometry, calculated (gas phase, Å, at the energy minimum)**

35
C12H21NO
H -0.855 1.442 1.881
H -1.931 -3.694 1.513
H 1.222 2.628 2.360
H -1.859 -2.317 2.623
H -1.603 0.841 -0.282
C -0.530 1.060 -0.218
C 1.648 -0.134 0.336
H -1.773 1.464 -2.935
O 0.679 -3.033 0.686
H -0.176 1.197 -3.602
C 1.757 0.658 1.629
C -0.279 -2.413 1.119
H 2.209 0.393 -0.441
C 1.144 2.040 1.445
C -0.791 1.040 -2.714
H -0.509 2.809 -1.482
C 0.205 -0.301 -0.167
C -0.319 1.902 1.044
C -0.165 1.775 -1.516
H 0.920 1.814 -1.622
H -1.370 -0.714 1.198
H 1.167 -0.683 -2.060
C -0.927 -0.464 -2.438
H 0.230 -2.028 -1.457
H 2.803 0.734 1.926
H -0.776 2.881 0.889
H 1.696 2.581 0.671
H -0.956 -1.020 -3.375
H 1.237 0.131 2.435
C 0.226 -0.947 -1.571
N -0.566 -1.133 0.766
H -1.872 -0.673 -1.930
H -0.709 -3.663 2.779
H 2.087 -1.126 0.432
C -1.263 -3.046 2.078

Structure: CC(=O)N[C@]12CCCC[C@H]1CCCC2

37
C13H17FN4O2
N 2.463 2.632 2.492
N 0.323 -3.617 -0.162
C -0.243 0.566 -0.125
C -3.074 1.353 0.346
N -0.063 0.854 -1.369
N 1.008 -4.846 -0.264
H 0.484 -3.202 0.741
C -0.589 1.542 0.962
H 1.010 -2.370 -4.542
C 0.526 -0.712 -3.289
C 0.424 -2.702 -1.208
O 2.314 0.969 0.958
H -3.940 1.931 0.027
H -2.868 0.612 -0.426
H 0.570 0.035 -4.067
H -0.955 1.610 3.076
O -0.135 -0.753 0.202
H 0.190 0.344 2.598
C 0.771 -2.052 -3.537
H -2.109 3.010 1.332
C -1.883 2.277 0.558
H -3.349 0.827 1.259
H 0.923 -4.060 -2.787
H -1.683 2.824 -0.364
H -1.528 0.126 2.308
C 0.726 -3.030 -2.528
H 0.430 -5.487 -0.791
H 2.049 3.455 2.886
H 1.877 -4.720 -0.774
C 1.866 1.973 1.478
C 0.224 -0.374 -1.969
C -0.727 0.860 2.320
C 0.552 2.573 0.995
F 0.193 3.632 1.828
H 0.703 2.977 -0.006
H 3.343 2.289 2.831
C 0.177 -1.350 -0.990

Structure: CC[C@@](C)(c1nc2cccc(NN)c2o1)[C@@H](F)C(N)=O